**Bond dissociation enthalpies of O=C(C[N+](=O)[O-])OCS, calculated (gas phase, 298.15 K, ±0.5 kcal/mol)**

bond: radicals formed | bond dissociation enthalpy (kcal/mol)
C-H: O=C([CH][N+](=O)[O-])OCS + hydrogen atom, [H] | 99.4
C-O: O=[C]C[N+](=O)[O-] + [O]CS | 99.3
C-H: O=C(C[N+](=O)[O-])O[CH]S + hydrogen atom, [H] | 97.6
C-C: O=[C]OCS + [CH2][N+](=O)[O-] | 88.5
S-H: O=C(C[N+](=O)[O-])OC[S] + hydrogen atom, [H] | 88.1
C-O: [O]C(=O)C[N+](=O)[O-] + [CH2]S | 86.4
C-S: [CH2]OC(=O)C[N+](=O)[O-] + sulfanyl radical, [SH] | 75.1
C-N: [CH2]C(=O)OCS + O=[N+][O-] | 51.3